A relaxed molecule: computed positions (bohr); atoms in the order of the SMILES, hydrogens last

COC(=O)[C@H]1COOO1

atom x y z
C1 -1.883 -4.615 -0.562
O2 -0.415 -2.437 -1.249
C3 -1.152 -0.311 -0.150
O4 -2.912 -0.113 1.283
C5 0.408 1.971 -0.925
C6 1.199 3.525 1.431
O7 3.867 3.642 1.219
O8 4.409 1.278 0.008
O9 2.714 1.401 -2.128
H10 -3.847 -4.335 -1.085
H11 -1.061 -6.173 -1.602
H12 -1.757 -4.935 1.461
H13 -0.698 3.078 -2.259
H14 0.514 5.458 1.397
H15 0.615 2.570 3.156